Computed conformers (gas phase, atoms numbered as in the SMILES, hydrogens last, ±0.4 kJ/mol)

**OB(O)CO/C=C/C1CC1**

| conformer | shape | relative energy (kJ/mol) |
| --- | --- | --- |
| 1 | H11-O1-B2-O3 0°; O1-B2-O3-H12 -180°; O1-B2-C4-O5 180°; B2-C4-O5-C6 178°; C4-O5-C6-C7 1° | 0.0 |
| 2 | H11-O1-B2-O3 179°; O1-B2-O3-H12 1°; O1-B2-C4-O5 17°; B2-C4-O5-C6 75°; C4-O5-C6-C7 -1° | 6.6 |
| 3 | H11-O1-B2-O3 1°; O1-B2-O3-H12 179°; O1-B2-C4-O5 -167°; B2-C4-O5-C6 76°; C4-O5-C6-C7 -1° | 6.7 |

**OB(O)CO/C=C\C1CC1**

| conformer | shape | relative energy (kJ/mol) |
| --- | --- | --- |
| 1 | H11-O1-B2-O3 0°; O1-B2-O3-H12 -180°; O1-B2-C4-O5 178°; B2-C4-O5-C6 177°; C4-O5-C6-C7 175° | 0.0 |
| 2 | H11-O1-B2-O3 -180°; O1-B2-O3-H12 1°; O1-B2-C4-O5 6°; B2-C4-O5-C6 83°; C4-O5-C6-C7 -162° | 12.1 |
| 3 | H11-O1-B2-O3 2°; O1-B2-O3-H12 1°; O1-B2-C4-O5 -174°; B2-C4-O5-C6 77°; C4-O5-C6-C7 -161° | 35.6 |